# Calculated reaction energies (gas phase, 298.15 K, ±2 kJ/mol)

{"reaction": "CC(C)(C)C=CN + O -> CC(C)(C)CC(N)O", "type": "addition of water to the C=C bond", "heat_of_reaction_kj_per_mol": -43.3, "delta_g_kj_per_mol": 4.9}
{"reaction": "CC(C)(C)C=CN + Cl -> CC(C)(C)C(Cl)CN", "type": "addition of hydrogen chloride to the C=C bond", "heat_of_reaction_kj_per_mol": -47.6, "delta_g_kj_per_mol": -1.8}
{"reaction": "COCC=CN + Br -> COCC(Br)CN", "type": "addition of hydrogen bromide to the C=C bond", "heat_of_reaction_kj_per_mol": -53.1, "delta_g_kj_per_mol": -9.2}
{"reaction": "COCC=CN + O -> COCC(O)CN", "type": "addition of water to the C=C bond", "heat_of_reaction_kj_per_mol": -29.8, "delta_g_kj_per_mol": 19.1}
{"reaction": "CP(C)C=CN + BrBr -> CP(C)C(Br)C(N)Br", "type": "addition of bromine to the C=C bond", "heat_of_reaction_kj_per_mol": -110.4, "delta_g_kj_per_mol": -61.1}
{"reaction": "CP(C)C=CN + Cl -> CP(C)CC(N)Cl", "type": "addition of hydrogen chloride to the C=C bond", "heat_of_reaction_kj_per_mol": -55.2, "delta_g_kj_per_mol": -8.9}
{"reaction": "NC=CC(N)=O + O -> NC(=O)CC(N)O", "type": "addition of water to the C=C bond", "heat_of_reaction_kj_per_mol": -23.7, "delta_g_kj_per_mol": 26.0}
{"reaction": "NC=CC1CCC1 + ClCl -> NC=CC1CC(Cl)C1 + Cl", "type": "chlorination of a saturated carbon", "heat_of_reaction_kj_per_mol": -136.2, "delta_g_kj_per_mol": -134.5}
{"reaction": "NC=CC1CCC1 + O -> NC(O)CC1CCC1", "type": "addition of water to the C=C bond", "heat_of_reaction_kj_per_mol": -47.4, "delta_g_kj_per_mol": -0.4}
{"reaction": "NC=CCl + Br -> NC(Br)CCl", "type": "addition of hydrogen bromide to the C=C bond", "heat_of_reaction_kj_per_mol": -63.5, "delta_g_kj_per_mol": -18.6}
{"reaction": "NC=CCl + [H][H] -> NCCCl", "type": "hydrogenation of the C=C bond", "heat_of_reaction_kj_per_mol": -98.9, "delta_g_kj_per_mol": -62.9}
{"reaction": "NC=CF + BrBr -> NC(Br)C(F)Br", "type": "addition of bromine to the C=C bond", "heat_of_reaction_kj_per_mol": -114.1, "delta_g_kj_per_mol": -67.4}
{"reaction": "NC=CF + O -> NC(O)CF", "type": "addition of water to the C=C bond", "heat_of_reaction_kj_per_mol": -54.8, "delta_g_kj_per_mol": -7.5}
{"reaction": "NC=Cc1cccs1 + Br -> NCC(Br)c1cccs1", "type": "addition of hydrogen bromide to the C=C bond", "heat_of_reaction_kj_per_mol": -35.1, "delta_g_kj_per_mol": 9.5}
{"reaction": "NC=Cc1cccs1 + ClCl -> NC=Cc1cc(Cl)cs1 + Cl", "type": "chlorination of the aromatic ring", "heat_of_reaction_kj_per_mol": -116.6, "delta_g_kj_per_mol": -114.6}
{"reaction": "C#CC=CN(C)CC#C + Br -> C#CCC(Br)N(C)CC#C", "type": "addition of hydrogen bromide to the C=C bond", "heat_of_reaction_kj_per_mol": -57.9, "delta_g_kj_per_mol": -12.5}
{"reaction": "C#CC=CN(C)CC#C + Cl -> C#CCC(Cl)N(C)CC#C", "type": "addition of hydrogen chloride to the C=C bond", "heat_of_reaction_kj_per_mol": -43.2, "delta_g_kj_per_mol": 2.1}
{"reaction": "C#CCN(C)C=C + C -> C#CC + C=CN(C)C", "type": "exchange of groups with methane", "heat_of_reaction_kj_per_mol": 7.1, "delta_g_kj_per_mol": 2.4}
{"reaction": "C#CCN(C)C=C + ClCl -> C#CCN(C=C)CCl + Cl", "type": "chlorination of a saturated carbon", "heat_of_reaction_kj_per_mol": -129.8, "delta_g_kj_per_mol": -128.1}
{"reaction": "C=CCC=CN(C)C + C -> C=C + CCC=CN(C)C", "type": "exchange of groups with methane", "heat_of_reaction_kj_per_mol": 21.7, "delta_g_kj_per_mol": 18.2}
{"reaction": "C=CCC=CN(C)C + Cl -> C=CCC(Cl)CN(C)C", "type": "addition of hydrogen chloride to the C=C bond", "heat_of_reaction_kj_per_mol": -48.1, "delta_g_kj_per_mol": -1.8}
{"reaction": "C=CCN(C)C=C + Cl -> C=CCN(C)C(C)Cl", "type": "addition of hydrogen chloride to the C=C bond", "heat_of_reaction_kj_per_mol": -72.9, "delta_g_kj_per_mol": -27.7}
{"reaction": "C=CCN(C)C=C + O -> C=CN(C)CC(C)O", "type": "addition of water to the C=C bond", "heat_of_reaction_kj_per_mol": -59.8, "delta_g_kj_per_mol": -11.3}